# Conformers, calculated (gas phase, atoms numbered as in the SMILES, hydrogens last, ±0.4 kJ/mol)

## C#CC/C=C/CO[C@@H](C=C)CCO

conformer: shape | energy above the lowest (kJ/mol)
- 1: C2-C3-C4-C5 1°; C4-C5-C6-O7 7°; C5-C6-O7-C8 -178°; C6-O7-C8-C9 72°; O7-C8-C9-C10 -123°; hydrogen bond O13-H···O7 1.98 Å | 0.0
- 2: C2-C3-C4-C5 124°; C4-C5-C6-O7 1°; C5-C6-O7-C8 179°; C6-O7-C8-C9 74°; O7-C8-C9-C10 -123° | 9.5
- 3: C2-C3-C4-C5 1°; C4-C5-C6-O7 120°; C5-C6-O7-C8 86°; C6-O7-C8-C9 82°; O7-C8-C9-C10 9°; hydrogen bond O13-H···O7 1.98 Å | 9.6
- 4: C2-C3-C4-C5 120°; C4-C5-C6-O7 121°; C5-C6-O7-C8 -65°; C6-O7-C8-C9 107°; O7-C8-C9-C10 -124° | 12.2
- 5: C2-C3-C4-C5 1°; C4-C5-C6-O7 1°; C5-C6-O7-C8 178°; C6-O7-C8-C9 69°; O7-C8-C9-C10 -120° | 14.7

## B(CCc1ccccc1)C1CCC1

- 1: C10-B1-C2-C3 140°; B1-C2-C3-C4 -61°; C2-C3-C4-C5 -76°; C2-B1-C10-C11 169° | 0.0
- 2: C10-B1-C2-C3 139°; B1-C2-C3-C4 -59°; C2-C3-C4-C5 -78°; C2-B1-C10-C11 172° | 0.1
- 3: C10-B1-C2-C3 118°; B1-C2-C3-C4 -61°; C2-C3-C4-C5 -89°; C2-B1-C10-C11 -30° | 2.1
- 4: C10-B1-C2-C3 112°; B1-C2-C3-C4 -53°; C2-C3-C4-C5 98°; C2-B1-C10-C11 -158° | 6.0
- 5: C10-B1-C2-C3 -171°; B1-C2-C3-C4 180°; C2-C3-C4-C5 89°; C2-B1-C10-C11 -5° | 7.6